# Tautomeric equilibria, calculated (isolated molecules, 298.15 K, machine-learned potential, ±0.02 eV)

tautomer A: tautomer B | ΔH (A to B) (eV) | ΔG (A to B) (eV) | B at equilibrium (%)
- C#CC(C=C)NC=CCC(C)=O: C#CC(C=C)NC=CC=C(C)O | 0.389 | 0.373 | <1
- C#CC(C=C)NC=CCC(C)=O: C#CC(C=C)N=CCCC(=C)O | 0.340 | 0.372 | <1
- C#CC(C=C)NC=CCC(C)=O: C#CC(C=C)NC=CCC(=C)O | 0.561 | 0.585 | <1
- C#CC(C=C)NC=CCC(C)=O: C#CC(C=C)N=CCCC(C)=O | -0.132 | -0.137 | >99